# Reaction thermochemistry (calculated, isolated molecules, 298.15 K, machine-learned potential, ±0.9 kcal/mol)

reaction: reaction enthalpy (kcal/mol) | Gibbs energy of reaction (kcal/mol)
- CSCOc1[nH]nc2nnc(NN)c([N+](=O)[O-])c12 + water, O = CSCOc1[nH]nc2nnc(NN)cc12 + nitric acid, O[N+](=O)[O-]: 29.3 | 28.2
- Cc1nnn(C(NP(C)C)B(O)O)n1 + FCF = CP(C)NC(B(O)O)n1nnc(C(F)F)n1 + methane, C: 0.4 | 2.9
- CS(=O)(=O)c1cc2[nH]c(Cl)nc2cc1Cl + hydrogen chloride, Cl = CS(=O)(=O)c1ccc2nc(Cl)[nH]c2c1 + chlorine, ClCl: 24.8 | 24.0